Calculated heats of reaction (gas phase, 298.15 K, ±2 kJ/mol)

reaction: type | heat of reaction (kJ/mol) | ΔG (kJ/mol)
- CC(=C=O)C(=O)O + methanol, CO -> COC(=O)C(C)=C=O + water, O: esterification with methanol | -20.1 | -15.7
- CC(=C=O)C(C)C + chlorine, ClCl -> CC(C)C(=C=O)CCl + hydrogen chloride, Cl: chlorination of a saturated carbon | -119.8 | -117.3